**Reaction enthalpies from bond strengths, computed (gas phase, 298.15 K, bond dissociation enthalpies in kJ/mol, ±2 kJ/mol)**

CSC1CC=CC(=O)C1 + ammonia, N -> NC1CC=CC(=O)C1 + methanethiol, CS; broken C-S in CSC1CC=CC(=O)C1 299.6, N-H in ammonia, N 448.6; formed C-N in NC1CC=CC(=O)C1 360.0, S-H in methanethiol, CS 360.3; ΔH 748.2 - 720.3 = 27.9 kJ/mol